Tautomers (computed, gas phase, 298.15 K, ±0.5 kcal/mol):

tautomer A: tautomer B | ΔH (A to B) (kcal/mol) | ΔG (A to B) (kcal/mol)
CCC(=O)c1cccc(S)c1: CCC(=O)C1=CC=CC(=S)C1 | 24.1 | 23.9
CCC(=O)c1cccc(S)c1: CC=C(O)c1cccc(S)c1 | 11.2 | 10.6